## Computed proton affinities (gas phase, 298.15 K, from a machine-learned potential, ±0.02 eV)

### CC(C)(C)C=Cc1cccc(CC(=O)O)c1

{"ion_formed": "CC(C)(C)C=Cc1cccc(CC(O)=[OH+])c1", "atom": "O", "proton_affinity_ev": 8.737}

### N#CC(N)(CCC(=O)O)c1ccncc1

{"ion_formed": "N#CC(N)(CCC(=O)O)c1cc[nH+]cc1", "atom": "N", "proton_affinity_ev": 9.718}
{"ion_formed": "N#CC([NH3+])(CCC(=O)O)c1ccncc1", "atom": "N", "proton_affinity_ev": 9.316}
{"ion_formed": "[NH+]#CC(N)(CCC(=O)O)c1ccncc1", "atom": "N", "proton_affinity_ev": 8.423}

### FC(F)(F)Oc1ccco1

{"ion_formed": "FC(F)(F)[OH+]c1ccco1", "atom": "O", "proton_affinity_ev": 6.794}

### C=C(C(=O)O)C1CC1

{"ion_formed": "C=C(C(O)=[OH+])C1CC1", "atom": "O", "proton_affinity_ev": 8.657}

### CN(C)C1CCC(CO)CC1

{"ion_formed": "C[NH+](C)C1CCC(CO)CC1", "atom": "N", "proton_affinity_ev": 10.238}

### CC(=O)C1(CN)NCC(OC(F)(F)F)c2cnccc21

{"ion_formed": "CC(=O)C1(CN)[NH2+]CC(OC(F)(F)F)c2cnccc21", "atom": "N", "proton_affinity_ev": 9.826}
{"ion_formed": "CC(=O)C1(C[NH3+])NCC(OC(F)(F)F)c2cnccc21", "atom": "N", "proton_affinity_ev": 9.784}
{"ion_formed": "CC(=O)C1(CN)NCC(OC(F)(F)F)c2c[nH+]ccc21", "atom": "N", "proton_affinity_ev": 9.744}

### CCOC1(OC)CC1(C)N

{"ion_formed": "CCOC1(OC)CC1(C)[NH3+]", "atom": "N", "proton_affinity_ev": 9.774}